Effects of one substituent (calculated, isolated molecules, 298.15 K, ±0.02 eV)

Bond dissociation enthalpy:

substituent	molecule	product	bond dissociation enthalpy (eV)
methoxy	COCCc1cccc(OC)c1	COCCc1c[c]cc(OC)c1 + [H]	4.872
aminomethyl	COCCc1cccc(CN)c1	COCCc1c[c]cc(CN)c1 + [H]	4.874
amino	COCCc1cccc(N)c1	COCCc1c[c]cc(N)c1 + [H]	4.874
ethyl	CCc1cccc(CCOC)c1	CCc1c[c]cc(CCOC)c1 + [H]	4.874
methylthio	COCCc1cccc(SC)c1	COCCc1c[c]cc(SC)c1 + [H]	4.876
acetamido	COCCc1cccc(NC(C)=O)c1	COCCc1c[c]cc(NC(C)=O)c1 + [H]	4.877
hydroxymethyl	COCCc1cccc(CO)c1	COCCc1c[c]cc(CO)c1 + [H]	4.878
mercapto	COCCc1cccc(S)c1	COCCc1c[c]cc(S)c1 + [H]	4.881
carbamoyl	COCCc1cccc(C(N)=O)c1	COCCc1c[c]cc(C(N)=O)c1 + [H]	4.886
carboxy	COCCc1cccc(C(=O)O)c1	COCCc1c[c]cc(C(=O)O)c1 + [H]	4.892
trifluoromethyl	COCCc1cccc(C(F)(F)F)c1	COCCc1c[c]cc(C(F)(F)F)c1 + [H]	4.903
nitro	COCCc1cccc([N+](=O)[O-])c1	COCCc1c[c]cc([N+](=O)[O-])c1 + [H]	4.911

Deprotonation enthalpy:

substituent	molecule	product	deprotonation enthalpy (eV)
cyanomethyl	C=CC(CC)OC(=O)CCC#N	C=CC(CC)OC(=O)[CH-]CC#N	15.482
methylthio	C=CC(CC)OC(=O)CSC	C=CC(CC)OC(=O)[CH-]SC	15.520
allyl	C=CCCC(=O)OC(C=C)CC	C=CC[CH-]C(=O)OC(C=C)CC	15.874
ethyl	C=CC(CC)OC(=O)CCC	C=CC(CC)OC(=O)[CH-]CC	15.976
isopropyl	C=CC(CC)OC(=O)CC(C)C	C=CC(CC)OC(=O)[CH-]C(C)C	15.990
H	C=CC(CC)OC(C)=O	C=CC(CC)OC([CH2-])=O	16.067